Conformers of Cc1ccc([C@@H](C#N)CO)cc1, computed (isolated molecules, atoms numbered as in the SMILES, hydrogens last, ±0.1 kcal/mol)

{"conformer": "1", "shape": "C4-C5-C6-C7 153°; C5-C6-C9-O10 177°; C6-C9-O10-H21 68°", "relative_energy_kcal_per_mol": 0.00}
{"conformer": "2", "shape": "C4-C5-C6-C7 147°; C5-C6-C9-O10 61°; C6-C9-O10-H21 -65°", "relative_energy_kcal_per_mol": 0.06}
{"conformer": "3", "shape": "C4-C5-C6-C7 150°; C5-C6-C9-O10 -65°; C6-C9-O10-H21 -70°", "relative_energy_kcal_per_mol": 1.17}
{"conformer": "4", "shape": "C4-C5-C6-C7 -30°; C5-C6-C9-O10 172°; C6-C9-O10-H21 159°", "relative_energy_kcal_per_mol": 1.78}
{"conformer": "5", "shape": "C4-C5-C6-C7 -35°; C5-C6-C9-O10 63°; C6-C9-O10-H21 80°", "relative_energy_kcal_per_mol": 2.50}